## Computed conformers (isolated molecules, atoms numbered as in the SMILES, hydrogens last, ±0.1 kcal/mol)

### NCCOCC1CCC1

conformer	shape	energy above the lowest (kcal/mol)
1	H10-N1-C2-C3 -177°; N1-C2-C3-O4 64°; C2-C3-O4-C5 -178°; C3-O4-C5-C6 -180°; O4-C5-C6-C7 -54°	0.00
2	H10-N1-C2-C3 -63°; N1-C2-C3-O4 -61°; C2-C3-O4-C5 178°; C3-O4-C5-C6 -177°; O4-C5-C6-C7 174°	0.30
3	H10-N1-C2-C3 -54°; N1-C2-C3-O4 60°; C2-C3-O4-C5 -179°; C3-O4-C5-C6 178°; O4-C5-C6-C7 68°	0.38
4	H10-N1-C2-C3 178°; N1-C2-C3-O4 -66°; C2-C3-O4-C5 170°; C3-O4-C5-C6 -82°; O4-C5-C6-C7 -170°	1.10
5	H10-N1-C2-C3 171°; N1-C2-C3-O4 -60°; C2-C3-O4-C5 -71°; C3-O4-C5-C6 -169°; O4-C5-C6-C7 54°	1.32

### Clc1c[nH]c(Cc2ccccc2)n1

conformer	shape	energy above the lowest (kcal/mol)
1	N4-C5-C6-C7 13°; C5-C6-C7-C8 83°	0.00
2	N4-C5-C6-C7 -30°; C5-C6-C7-C8 -63°	0.15

### C[Si](C)(COCC(N)=O)n1cc([C@H](O)[C@@H]2CCO2)nn1

conformer	shape	energy above the lowest (kcal/mol)
1	C1-Si2-C4-O5 -172°; Si2-C4-O5-C6 178°; C4-O5-C6-C7 -78°; O5-C6-C7-N8 -11°; C6-C7-N8-H31 3°; hydrogen bond N8-H···N20 2.12 Å; hydrogen bond O14-H···O18 2.13 Å	0.00
2	C1-Si2-C4-O5 -63°; Si2-C4-O5-C6 177°; C4-O5-C6-C7 -82°; O5-C6-C7-N8 -15°; C6-C7-N8-H31 -172°; hydrogen bond O14-H···O18 2.28 Å	3.01
3	C1-Si2-C4-O5 -59°; Si2-C4-O5-C6 -179°; C4-O5-C6-C7 173°; O5-C6-C7-N8 -8°; C6-C7-N8-H31 179°; hydrogen bond O14-H···O18 2.26 Å	3.05
4	C1-Si2-C4-O5 61°; Si2-C4-O5-C6 179°; C4-O5-C6-C7 177°; O5-C6-C7-N8 -5°; C6-C7-N8-H31 2°; hydrogen bond O14-H···N19 2.07 Å	3.15
5	C1-Si2-C4-O5 52°; Si2-C4-O5-C6 -173°; C4-O5-C6-C7 81°; O5-C6-C7-N8 16°; C6-C7-N8-H31 172°; hydrogen bond O14-H···O18 2.14 Å	3.24